Computed conformers of C[Si](C)(C)/C=C/C=C\C=C/c1ccco1 (gas phase, atoms numbered as in the SMILES, hydrogens last, ±0.004 eV)

{"conformer": "1", "shape": "C1-Si2-C5-C6 -119°; C5-C6-C7-C8 180°; C7-C8-C9-C10 -179°; C9-C10-C11-C12 -179°", "energy_above_the_lowest_ev": 0.000}
{"conformer": "2", "shape": "C1-Si2-C5-C6 121°; C5-C6-C7-C8 179°; C7-C8-C9-C10 168°; C9-C10-C11-C12 -22°", "energy_above_the_lowest_ev": 0.034}
{"conformer": "3", "shape": "C1-Si2-C5-C6 -120°; C5-C6-C7-C8 -39°; C7-C8-C9-C10 171°; C9-C10-C11-C12 179°", "energy_above_the_lowest_ev": 0.133}
{"conformer": "4", "shape": "C1-Si2-C5-C6 -174°; C5-C6-C7-C8 172°; C7-C8-C9-C10 -54°; C9-C10-C11-C12 -7°", "energy_above_the_lowest_ev": 0.162}